## Proton affinities, calculated (gas phase, 298.15 K, ±0.6 kcal/mol)

### O=C(NCl)NC(F)(F)F

ion formed,atom,proton affinity (kcal/mol)
[OH+]=C(NCl)NC(F)(F)F,O,194.0

### C=CNC(C=C)c1ccc(C#N)cc1

ion formed,atom,proton affinity (kcal/mol)
C=C[NH2+]C(C=C)c1ccc(C#N)cc1,N,212.7
C=CNC(C=C)c1ccc(C#[NH+])cc1,N,199.5

### N#Cc1ccc(C=CC2CC2C#N)cc1

ion formed,atom,proton affinity (kcal/mol)
N#CC1CC1C=Cc1ccc(C#[NH+])cc1,N,197.0
N#Cc1ccc(C=CC2CC2C#[NH+])cc1,N,191.2

### CC(C)c1ccc2c(CN)c[nH]c2c1

ion formed,atom,proton affinity (kcal/mol)
CC(C)c1ccc2c(C[NH3+])c[nH]c2c1,N,227.4

### NCC(NC(=O)c1ccccc1)C(N)=O

ion formed,atom,proton affinity (kcal/mol)
NC(=O)C(C[NH3+])NC(=O)c1ccccc1,N,231.8
NCC(NC(=[OH+])c1ccccc1)C(N)=O,O,227.3
NCC(NC(=O)c1ccccc1)C(N)=[OH+],O,222.6

### CC(C)(C)CC#CCC(N)=O

ion formed,atom,proton affinity (kcal/mol)
CC(C)(C)CC#CCC(N)=[OH+],O,212.6

### C=CC(NC=Cc1ccc(C#N)cc1)C(=O)OC

ion formed,atom,proton affinity (kcal/mol)
C=CC([NH2+]C=Cc1ccc(C#N)cc1)C(=O)OC,N,212.4
C=CC(NC=Cc1ccc(C#[NH+])cc1)C(=O)OC,N,208.8
C=CC(NC=Cc1ccc(C#N)cc1)C(=[OH+])OC,O,200.6